## Enthalpies of homolysis of O=[N+]([O-])C1C=CC=CC=C1 (calculated, gas phase, 298.15 K, ±0.02 eV)

bond,radicals formed,enthalpy of homolysis (eV)
C-H,O=[N+]([O-])[C]1C=CC=CC=C1 + [H],3.071
C-H,O=[N+]([O-])C1[C]=CC=CC=C1 + [H],4.859
C-H,O=[N+]([O-])C1C=[C]C=CC=C1 + [H],4.682
C-H,O=[N+]([O-])C1C=C[C]=CC=C1 + [H],4.716
C-N,O=[N+][O-] + [CH]1C=CC=CC=C1,1.508